# Computed bond strengths of CCOC(=O)C(O)C1CC1 (gas phase, 298.15 K, some bonds left out, from a machine-learned potential, ±0.5 kcal/mol)

bond,radicals formed,bond dissociation enthalpy (kcal/mol)
C-H,CCOC(=O)[C](O)C1CC1 + [H],80.8
C-C,CCOC(=O)[CH]O + [CH]1CC1,85.3
C-O,CCOC(=O)[CH]C1CC1 + [OH],87.2
C-C,CCO[C]=O + O[CH]C1CC1,89.3
C-C,[CH3] + [CH2]OC(=O)C(O)C1CC1,91.0
C-H,C[CH]OC(=O)C(O)C1CC1 + [H],98.3
C-O,CC[O] + O=[C]C(O)C1CC1,102.3
C-H,[CH2]COC(=O)C(O)C1CC1 + [H],102.9
C-H,CCOC(=O)C(O)[C]1CC1 + [H],108.4
C-H,CCOC(=O)C(O)C1[CH]C1 + [H],109.2
O-H,CCOC(=O)C([O])C1CC1 + [H],110.4